Conformers, calculated (gas phase, atoms numbered as in the SMILES, hydrogens last, from a machine-learned potential, ±0.1 kcal/mol)

O=C(O)Cc1cccnc1S

conformer: shape, relative energy (kcal/mol)
- 1: O1-C2-O3-H12 0°; O1-C2-C4-C5 -17°; C2-C4-C5-C6 101°; N9-C10-S11-H18 -1°, 0.00
- 2: O1-C2-O3-H12 -1°; O1-C2-C4-C5 151°; C2-C4-C5-C6 108°; N9-C10-S11-H18 -1°, 0.45
- 3: O1-C2-O3-H12 2°; O1-C2-C4-C5 -94°; C2-C4-C5-C6 84°; N9-C10-S11-H18 -152°, 1.88

O=C(O)c1cccnc1-c1ccc(F)cc1

- 1: O1-C2-O3-H17 -3°; O1-C2-C4-C5 -39°; N8-C9-C10-C11 -41°, 0.00
- 2: O1-C2-O3-H17 1°; O1-C2-C4-C5 -143°; N8-C9-C10-C11 42°, 0.42
- 3: O1-C2-O3-H17 -176°; O1-C2-C4-C5 -34°; N8-C9-C10-C11 136°, 2.44
- 4: O1-C2-O3-H17 176°; O1-C2-C4-C5 123°; N8-C9-C10-C11 140°, 5.35

O=C(O)c1cccnc1-c1ccc([N+](=O)[O-])cc1

- 1: O1-C2-O3-H19 2°; O1-C2-C4-C5 36°; N8-C9-C10-C11 43°; C12-C13-N14-O15 2°, 0.00
- 2: O1-C2-O3-H19 -1°; O1-C2-C4-C5 147°; N8-C9-C10-C11 -44°; C12-C13-N14-O15 179°, 0.18
- 3: O1-C2-O3-H19 179°; O1-C2-C4-C5 39°; N8-C9-C10-C11 40°; C12-C13-N14-O15 -178°, 3.51